Calculated bond lengths and angles of c1nsnc1OC[C@@]12COCC[C@@H]1CCN2 (gas phase, atoms numbered as in the SMILES, hydrogens last)

bond: length (Å)
C1:N2: 1.314
N2:S3: 1.634
S3:N4: 1.637
N4:C5: 1.312
C5-O6: 1.335
O6-C7: 1.437
C7-C8: 1.515
C8-C9: 1.522
C9-O10: 1.413
O10-C11: 1.427
C11-C12: 1.529
C12-C13: 1.523
C13-C14: 1.531
C14-C15: 1.525
C15-N16: 1.468
C5:C1: 1.429
C13-C8: 1.561
N16-C8: 1.473

angle: value (degrees)
N2-C1-C5: 113.1
C1-N2-S3: 107.2
N2-S3-N4: 98.9
S3-N4-C5: 106.4
N4-C5-O6: 124.3
N4-C5-C1: 114.4
O6-C5-C1: 121.4
C5-O6-C7: 115.5
O6-C7-C8: 107.9
C7-C8-C9: 111.0
C7-C8-C13: 112.2
C7-C8-N16: 106.8
C9-C8-C13: 110.0
C9-C8-N16: 109.8